**Computed tautomers (gas phase, 298.15 K, machine-learned potential, ±0.3 kcal/mol)**

tautomer A,tautomer B,ΔH (A to B) (kcal/mol),ΔG (A to B) (kcal/mol),B at equilibrium (%)
Sc1cc(Cl)no1,S=c1cc(Cl)[nH]o1,10.2,11.4,<1
Sc1cc(Cl)no1,S=C1CC(Cl)=NO1,6.7,7.6,<1
BrCc1nc[nH]n1,BrCc1nnc[nH]1,5.2,5.2,<1
BrCc1nc[nH]n1,BrCc1ncn[nH]1,0.0,0.1,46
BrCc1nnn[nH]1,BrCc1nn[nH]n1,-1.3,-1.4,91